## Reaction thermochemistry (calculated, isolated molecules, 298.15 K, ±2 kJ/mol)

reaction: type, heat of reaction (kJ/mol)
- FCSCC1CC1 + ClCl -> FCSCC1CC1Cl + Cl: chlorination of a saturated carbon, -119
- FCSCC1CC1 + [H][H] -> CCCCSCF: opening of the three-membered ring with hydrogen, -149
- FCSCC1CC1 + OO -> O=S(CF)CC1CC1 + O: oxidation of the sulfur atom with hydrogen peroxide, -199
- FCSCC1CC1 + ClCl -> FC(Cl)SCC1CC1 + Cl: chlorination of a saturated carbon, -116
- FCSCF + OO -> O=S(CF)CF + O: oxidation of the sulfur atom with hydrogen peroxide, -178
- FCSCF + ClCl -> FCSC(F)Cl + Cl: chlorination of a saturated carbon, -110
- FCSCS + OO -> O=S(CF)CS + O: oxidation of the sulfur atom with hydrogen peroxide, -203
- FCSCS + ClCl -> FC(Cl)SCS + Cl: chlorination of a saturated carbon, -114
- FCSCS + ClCl -> FCSC(S)Cl + Cl: chlorination of a saturated carbon, -107
- N#CCCSCCCO -> C=CCSCCC#N + O: loss of water, 35
- N#CCCSCCCO + C -> CCCO + CSCCC#N: exchange of groups with methane, 21
- N#CCCSCCCO -> N#CCCSCCC=O + [H][H]: loss of hydrogen from the alcohol, 75
- N#CCCSCCCO + OO -> N#CCCS(=O)CCCO + O: oxidation of the sulfur atom with hydrogen peroxide, -217
- N#CCCSCCN + C -> CCSCCC#N + CN: exchange of groups with methane, 23
- N#CCCSCCN + ClCl -> N#CCC(Cl)SCCN + Cl: chlorination of a saturated carbon, -121
- N#CCCSCCN + C -> CCN + CSCCC#N: exchange of groups with methane, 17
- N#CCCSCCN + O -> NCCSCCC(N)=O: addition of water to the C≡N bond, -73
- N#CCCSCN + C -> CC#N + CCSCN: exchange of groups with methane, 6
- N#CCCSCN + OO -> N#CCCS(=O)CN + O: oxidation of the sulfur atom with hydrogen peroxide, -216
- N#CCCSCN + C -> CCC#N + CSCN: exchange of groups with methane, 10
- N#CCCSCN + ClCl -> N#CC(Cl)CSCN + Cl: chlorination of a saturated carbon, -102